# Bond lengths and angles, calculated (isolated molecules, atoms numbered as in the SMILES, hydrogens last)

## CC(=O)[C@H]1CNCCC[C@@H](OC(=O)c2nnn[nH]2)[C@H]1N

| bond | length (Å) |
| --- | --- |
| C1-C2 | 1.505 |
| C2=O3 | 1.212 |
| C2-C4 | 1.525 |
| C4-C5 | 1.521 |
| C5-N6 | 1.460 |
| N6-C7 | 1.453 |
| C7-C8 | 1.527 |
| C8-C9 | 1.531 |
| C9-C10 | 1.528 |
| C10-O11 | 1.468 |
| O11-C12 | 1.317 |
| C12=O13 | 1.210 |
| C12-C14 | 1.480 |
| C14:N15 | 1.313 |
| N15:N16 | 1.357 |
| N16:N17 | 1.295 |
| N17:N18 | 1.334 |
| C10-C19 | 1.547 |
| C19-N20 | 1.453 |
| C19-C4 | 1.543 |
| N18:C14 | 1.339 |
| C1-H21 | 1.090 |
| C1-H22 | 1.089 |
| C1-H23 | 1.086 |
| C4-H24 | 1.096 |
| C5-H25 | 1.089 |
| C5-H26 | 1.091 |
| N6-H27 | 1.009 |
| C7-H28 | 1.099 |
| C7-H29 | 1.091 |
| C8-H30 | 1.091 |
| C8-H31 | 1.092 |
| C9-H32 | 1.090 |
| C9-H33 | 1.091 |
| C10-H34 | 1.091 |
| N18-H35 | 1.006 |
| C19-H36 | 1.092 |
| N20-H37 | 1.012 |
| N20-H38 | 1.012 |

| angle | value (degrees) |
| --- | --- |
| C1-C2-O3 | 121.9 |
| C1-C2-C4 | 117.3 |
| O3-C2-C4 | 120.8 |
| C2-C4-C5 | 110.8 |
| C2-C4-C19 | 109.3 |
| C5-C4-C19 | 114.2 |
| C4-C5-N6 | 111.1 |
| C5-N6-C7 | 114.4 |
| N6-C7-C8 | 111.3 |
| C7-C8-C9 | 115.2 |
| C8-C9-C10 | 116.8 |
| C9-C10-O11 | 103.3 |
| C9-C10-C19 | 119.8 |
| O11-C10-C19 | 105.5 |

## CC(=O)[C@H]1CNCCC[C@@H](OC(=O)c2nnn[nH]2)[C@@H]1N

| bond | length (Å) |
| --- | --- |
| C1-C2 | 1.505 |
| C2=O3 | 1.212 |
| C2-C4 | 1.521 |
| C4-C5 | 1.545 |
| C5-N6 | 1.457 |
| N6-C7 | 1.455 |
| C7-C8 | 1.527 |
| C8-C9 | 1.532 |
| C9-C10 | 1.528 |
| C10-O11 | 1.462 |
| O11-C12 | 1.318 |
| C12=O13 | 1.209 |
| C12-C14 | 1.479 |
| C14:N15 | 1.313 |
| N15:N16 | 1.357 |
| N16:N17 | 1.295 |
| N17:N18 | 1.334 |
| C10-C19 | 1.527 |
| C19-N20 | 1.462 |
| C19-C4 | 1.532 |
| N18:C14 | 1.339 |
| C1-H21 | 1.086 |
| C1-H22 | 1.089 |
| C1-H23 | 1.091 |
| C4-H24 | 1.092 |
| C5-H25 | 1.092 |
| C5-H26 | 1.094 |
| N6-H27 | 1.011 |
| C7-H28 | 1.091 |
| C7-H29 | 1.090 |
| C8-H30 | 1.093 |
| C8-H31 | 1.092 |
| C9-H32 | 1.089 |
| C9-H33 | 1.088 |
| C10-H34 | 1.090 |
| N18-H35 | 1.006 |
| C19-H36 | 1.098 |
| N20-H37 | 1.012 |
| N20-H38 | 1.012 |

| angle | value (degrees) |
| --- | --- |
| C1-C2-O3 | 122.2 |
| C1-C2-C4 | 115.5 |
| O3-C2-C4 | 122.3 |
| C2-C4-C5 | 105.5 |
| C2-C4-C19 | 110.7 |
| C5-C4-C19 | 116.0 |
| C4-C5-N6 | 112.3 |
| C5-N6-C7 | 117.6 |
| N6-C7-C8 | 118.7 |
| C7-C8-C9 | 116.9 |
| C8-C9-C10 | 114.4 |
| C9-C10-O11 | 108.5 |
| C9-C10-C19 | 116.4 |
| O11-C10-C19 | 103.9 |

## CSC[C@H](C)C(C)C

| bond | length (Å) |
| --- | --- |
| C1-S2 | 1.800 |
| S2-C3 | 1.806 |
| C3-C4 | 1.530 |
| C4-C5 | 1.527 |
| C4-C6 | 1.536 |
| C6-C7 | 1.525 |
| C6-C8 | 1.525 |
| C1-H9 | 1.088 |
| C1-H10 | 1.087 |
| C1-H11 | 1.089 |
| C3-H12 | 1.091 |
| C3-H13 | 1.092 |
| C4-H14 | 1.095 |
| C5-H15 | 1.089 |
| C5-H16 | 1.090 |
| C5-H17 | 1.090 |
| C6-H18 | 1.093 |
| C7-H19 | 1.091 |
| C7-H20 | 1.090 |
| C7-H21 | 1.091 |
| C8-H22 | 1.091 |
| C8-H23 | 1.089 |
| C8-H24 | 1.090 |

| angle | value (degrees) |
| --- | --- |
| C1-S2-C3 | 99.7 |
| S2-C3-C4 | 116.7 |
| C3-C4-C5 | 108.1 |
| C3-C4-C6 | 113.2 |
| C5-C4-C6 | 113.7 |
| C4-C6-C7 | 111.4 |
| C4-C6-C8 | 113.4 |
| C7-C6-C8 | 110.4 |

## CS[C@H]1C[C@@H]1CCl

| bond | length (Å) |
| --- | --- |
| C1-S2 | 1.802 |
| S2-C3 | 1.769 |
| C3-C4 | 1.504 |
| C4-C5 | 1.504 |
| C5-C6 | 1.491 |
| C6-Cl7 | 1.794 |
| C5-C3 | 1.502 |
| C1-H8 | 1.087 |
| C1-H9 | 1.087 |
| C1-H10 | 1.088 |
| C3-H11 | 1.083 |
| C4-H12 | 1.079 |
| C4-H13 | 1.080 |
| C5-H14 | 1.081 |
| C6-H15 | 1.087 |
| C6-H16 | 1.086 |

| angle | value (degrees) |
| --- | --- |
| C1-S2-C3 | 99.1 |
| S2-C3-C4 | 117.6 |
| S2-C3-C5 | 119.5 |
| C4-C3-C5 | 60.1 |
| C3-C4-C5 | 59.9 |
| C4-C5-C6 | 118.6 |
| C4-C5-C3 | 60.0 |
| C6-C5-C3 | 118.6 |
| C5-C6-Cl7 | 111.0 |